Conformers (calculated, isolated molecules, atoms numbered as in the SMILES, hydrogens last, ±0.1 kcal/mol):

CC[C@H](O)CC(=O)CSC

| conformer | shape | relative energy (kcal/mol) |
| --- | --- | --- |
| 1 | C1-C2-C3-O4 -61°; C2-C3-O4-H17 176°; C2-C3-C5-C6 -178°; C3-C5-C6-O7 -11°; C5-C6-C8-S9 -83°; hydrogen bond O4-H···O7 2.08 Å | 0.00 |
| 2 | C1-C2-C3-O4 -174°; C2-C3-O4-H17 -68°; C2-C3-C5-C6 63°; C3-C5-C6-O7 20°; C5-C6-C8-S9 80°; hydrogen bond O4-H···O7 2.08 Å | 0.85 |
| 3 | C1-C2-C3-O4 -58°; C2-C3-O4-H17 -167°; C2-C3-C5-C6 -161°; C3-C5-C6-O7 64°; C5-C6-C8-S9 83° | 1.98 |
| 4 | C1-C2-C3-O4 -64°; C2-C3-O4-H17 62°; C2-C3-C5-C6 -70°; C3-C5-C6-O7 -17°; C5-C6-C8-S9 -83° | 2.63 |
| 5 | C1-C2-C3-O4 -62°; C2-C3-O4-H17 175°; C2-C3-C5-C6 -179°; C3-C5-C6-O7 -9°; C5-C6-C8-S9 -68°; hydrogen bond O4-H···O7 2.09 Å | 3.12 |

Cn1c(O)nnc1C(=O)CNS(=O)(=O)c1cncc(CO)c1

| conformer | shape | relative energy (kcal/mol) |
| --- | --- | --- |
| 1 | N2-C3-O4-H26 146°; N6-C7-C8-O9 -171°; C7-C8-C10-N11 33°; C8-C10-N11-S12 76°; C10-N11-S12-O13 37°; hydrogen bond O4-H···O21 1.81 Å; hydrogen bond N11-H···N6 2.24 Å; hydrogen bond O21-H···N5 2.07 Å | 0.00 |
| 2 | N2-C3-O4-H26 -147°; N6-C7-C8-O9 177°; C7-C8-C10-N11 -108°; C8-C10-N11-S12 92°; C10-N11-S12-O13 49°; hydrogen bond O4-H···O21 1.84 Å; hydrogen bond O21-H···N5 1.99 Å | 2.53 |
| 3 | N2-C3-O4-H26 176°; N6-C7-C8-O9 172°; C7-C8-C10-N11 -39°; C8-C10-N11-S12 -75°; C10-N11-S12-O13 -173°; hydrogen bond O21-H···N5 2.05 Å | 3.45 |
| 4 | N2-C3-O4-H26 177°; N6-C7-C8-O9 -179°; C7-C8-C10-N11 -135°; C8-C10-N11-S12 91°; C10-N11-S12-O13 63°; hydrogen bond O21-H···N5 2.08 Å | 4.36 |
| 5 | N2-C3-O4-H26 179°; N6-C7-C8-O9 179°; C7-C8-C10-N11 149°; C8-C10-N11-S12 -89°; C10-N11-S12-O13 168° | 8.66 |

CP(C)[C@]1([N+](=O)[O-])CCC[C@H](N)N1

| conformer | shape | relative energy (kcal/mol) |
| --- | --- | --- |
| 1 | C1-P2-C4-N5 -64°; P2-C4-N5-O6 88°; C10-C11-N12-H27 -69°; P2 on C4 equatorial; N5 on C4 axial; N12 on C11 equatorial | 0.00 |
| 2 | C1-P2-C4-N5 -64°; P2-C4-N5-O6 -89°; C10-C11-N12-H27 -50°; P2 on C4 equatorial; N5 on C4 axial; N12 on C11 equatorial | 0.33 |
| 3 | C1-P2-C4-N5 69°; P2-C4-N5-O6 90°; C10-C11-N12-H27 171°; P2 on C4 equatorial; N5 on C4 axial; N12 on C11 equatorial | 1.50 |
| 4 | C1-P2-C4-N5 -171°; P2-C4-N5-O6 -78°; C10-C11-N12-H27 -48°; P2 on C4 equatorial; N5 on C4 axial; N12 on C11 equatorial | 2.06 |
| 5 | C1-P2-C4-N5 170°; P2-C4-N5-O6 -88°; C10-C11-N12-H27 70°; P2 on C4 equatorial; N5 on C4 axial; N12 on C11 equatorial | 2.11 |

CP(C)[C@]1([N+](=O)[O-])CCC[C@@H](N)N1

| conformer | shape | relative energy (kcal/mol) |
| --- | --- | --- |
| 1 | C1-P2-C4-N5 35°; P2-C4-N5-O6 -96°; C10-C11-N12-H27 54°; P2 on C4 equatorial; N5 on C4 axial; N12 on C11 axial | 0.00 |
| 2 | C1-P2-C4-N5 53°; P2-C4-N5-O6 -109°; C10-C11-N12-H27 173°; P2 on C4 equatorial; N5 on C4 axial; N12 on C11 axial | 1.32 |
| 3 | C1-P2-C4-N5 53°; P2-C4-N5-O6 -107°; C10-C11-N12-H27 -63°; P2 on C4 equatorial; N5 on C4 axial; N12 on C11 axial | 1.39 |
| 4 | C1-P2-C4-N5 35°; P2-C4-N5-O6 82°; C10-C11-N12-H27 -61°; P2 on C4 equatorial; N5 on C4 axial; N12 on C11 axial | 2.07 |
| 5 | C1-P2-C4-N5 66°; P2-C4-N5-O6 106°; C10-C11-N12-H27 -55°; P2 on C4 axial; N5 on C4 equatorial; N12 on C11 equatorial | 3.84 |

C#CC[C@H](C=O)/C=C/N

| conformer | shape | relative energy (kcal/mol) |
| --- | --- | --- |
| 1 | C2-C3-C4-C5 -172°; C3-C4-C5-O6 -7°; C3-C4-C7-C8 -123°; C7-C8-N9-H17 -148° | 0.00 |
| 2 | C2-C3-C4-C5 -172°; C3-C4-C5-O6 -7°; C3-C4-C7-C8 -121°; C7-C8-N9-H17 18° | 0.30 |
| 3 | C2-C3-C4-C5 72°; C3-C4-C5-O6 9°; C3-C4-C7-C8 -126°; C7-C8-N9-H17 -17° | 0.98 |
| 4 | C2-C3-C4-C5 -171°; C3-C4-C5-O6 1°; C3-C4-C7-C8 7°; C7-C8-N9-H17 148° | 1.45 |

C#CC[C@H](C=O)/C=C\N

| conformer | shape | relative energy (kcal/mol) |
| --- | --- | --- |
| 1 | C2-C3-C4-C5 -61°; C3-C4-C5-O6 147°; C3-C4-C7-C8 -168°; C7-C8-N9-H17 -165°; hydrogen bond N9-H···O6 2.10 Å | 0.00 |
| 2 | C2-C3-C4-C5 61°; C3-C4-C5-O6 142°; C3-C4-C7-C8 -166°; C7-C8-N9-H17 -164°; hydrogen bond N9-H···O6 2.12 Å | 0.35 |
| 3 | C2-C3-C4-C5 180°; C3-C4-C5-O6 143°; C3-C4-C7-C8 -169°; C7-C8-N9-H17 -165°; hydrogen bond N9-H···O6 2.12 Å | 0.88 |
| 4 | C2-C3-C4-C5 -65°; C3-C4-C5-O6 -31°; C3-C4-C7-C8 63°; C7-C8-N9-H17 162°; hydrogen bond N9-H···O6 2.04 Å | 0.95 |
| 5 | C2-C3-C4-C5 -171°; C3-C4-C5-O6 -4°; C3-C4-C7-C8 -99°; C7-C8-N9-H17 35° | 1.57 |